Calculated positions (Å) and forces (kcal/mol/Å, ±0.2), distorted molecules. Atoms in the order of the SMILES, hydrogens last

F[C@@H]1C[C@@H]1/C=C\c1ccc(Cl)cc1:

Energy above the relaxed shape: 65.4 kcal/mol

Positions:
F1 0.146 2.374 3.533
C2 0.583 1.131 3.170
C3 1.787 1.066 2.310
C4 0.408 0.724 1.742
C5 -0.238 1.660 0.805
C6 -0.703 1.359 -0.415
C7 -0.604 0.065 -1.106
C8 -1.656 -0.362 -1.922
C9 -1.604 -1.574 -2.595
C10 -0.474 -2.371 -2.463
Cl11 -0.396 -3.886 -3.298
C12 0.598 -1.965 -1.682
C13 0.274 -0.850 -1.184
H14 0.423 0.410 3.957
H15 2.197 2.016 2.004
H16 2.498 0.268 2.464
H17 0.209 -0.326 1.578
H18 -0.375 2.672 1.167
H19 -1.228 2.137 -0.957
H20 -2.533 0.263 -2.026
H21 -2.423 -1.901 -3.218
H22 1.477 -2.588 -1.610
H23 1.378 -0.420 -0.429

Forces:
F1 -0.4 0.5 0.1
C2 0.7 0.2 0.3
C3 -1.5 0.3 0.4
C4 0.2 -1.1 -0.4
C5 1.0 -1.5 -0.1
C6 10.8 -3.7 3.7
C7 -141.0 68.8 -30.8
C8 -34.8 15.5 -9.5
C9 -2.9 -1.2 -2.3
C10 -6.8 -28.9 -20.7
Cl11 -2.1 -2.8 -2.9
C12 -21.4 -138.0 -90.4
C13 263.4 109.4 194.2
H14 -0.2 -0.2 0.1
H15 0.1 -0.1 -0.1
H16 -0.2 0.0 -0.6
H17 0.6 0.6 -0.4
H18 -0.4 -0.1 -0.2
H19 0.3 -2.3 -1.3
H20 -3.8 -1.1 -3.0
H21 0.6 0.2 0.6
H22 1.5 10.7 6.8
H23 -63.7 -25.3 -43.4

Bond to hydrogen, length, relaxed length, force on H away from its neighbour:
C2–H14 1.079 1.079 0.2
C3–H15 1.079 1.079 0.0
C3–H16 1.080 1.080 -0.2
C4–H17 1.081 1.081 -0.6
C5–H18 1.083 1.083 -0.1
C6–H19 1.084 1.084 -1.1
C8–H20 1.082 1.082 2.7
C9–H21 1.080 1.080 -0.9
C12–H22 1.080 1.080 -4.5
C13–H23 1.405 1.081 -81.1

O=C(O)C(=O)CC1CC1:

Energy above the relaxed shape: 24.0 kcal/mol

Positions:
O1 -1.119 0.498 -2.094
C2 -0.328 -0.472 -2.109
O3 0.197 -0.877 -3.177
C4 0.047 -1.282 -0.921
O5 0.827 -2.277 -1.097
C6 -0.527 -0.834 0.487
C7 0.415 0.159 1.035
C8 0.370 1.545 0.656
C9 -0.068 1.086 2.097
H10 0.811 -1.676 -3.018
H11 -1.505 -0.360 0.305
H12 -0.608 -1.761 1.013
H13 1.457 -0.232 1.166
H14 -0.445 1.871 -0.081
H15 1.326 2.169 0.592
H16 -1.194 1.100 2.197
H17 0.521 1.424 2.870

Forces:
O1 42.0 -53.6 11.9
C2 -71.0 76.3 29.5
O3 60.6 -54.1 -74.2
C4 33.7 -59.1 47.4
O5 -56.8 73.6 12.7
C6 0.5 -15.0 -71.7
C7 60.5 -41.0 30.3
C8 -15.0 70.0 -19.4
C9 -62.3 8.4 -67.1
H10 -29.6 34.9 3.6
H11 6.7 -7.4 2.7
H12 -1.8 -6.4 18.7
H13 -24.8 4.0 0.8
H14 30.4 -10.7 30.4
H15 -34.2 -27.9 1.6
H16 36.6 0.2 6.3
H17 24.5 7.7 36.5

Bond to hydrogen, length, relaxed length, force on H away from its neighbour:
O3–H10 1.020 0.972 -44.6
C6–H11 1.102 1.089 -9.6
C6–H12 1.069 1.090 14.9
C7–H13 1.121 1.081 -24.4
C8–H14 1.146 1.079 -44.2
C8–H15 1.143 1.079 -43.9
C9–H16 1.131 1.080 -35.9
C9–H17 1.029 1.080 44.0